Calculated bond dissociation enthalpy by substituent (isolated molecules, 298.15 K, ±1.9 kJ/mol)

{"substituent": "vinyl", "molecule": "C=CC(C)CS(C)(=O)=O", "product": "C=C[CH]C + [CH2]S(C)(=O)=O", "bond_dissociation_enthalpy_kj_per_mol": 321}
{"substituent": "phenyl", "molecule": "CC(CS(C)(=O)=O)c1ccccc1", "product": "C[CH]c1ccccc1 + [CH2]S(C)(=O)=O", "bond_dissociation_enthalpy_kj_per_mol": 339}
{"substituent": "methylthio", "molecule": "CSC(C)CS(C)(=O)=O", "product": "C[CH]SC + [CH2]S(C)(=O)=O", "bond_dissociation_enthalpy_kj_per_mol": 354}
{"substituent": "carboxy", "molecule": "CC(CS(C)(=O)=O)C(=O)O", "product": "C[CH]C(=O)O + [CH2]S(C)(=O)=O", "bond_dissociation_enthalpy_kj_per_mol": 355}
{"substituent": "dimethylamino", "molecule": "CC(CS(C)(=O)=O)N(C)C", "product": "C[CH]N(C)C + [CH2]S(C)(=O)=O", "bond_dissociation_enthalpy_kj_per_mol": 356}
{"substituent": "amino", "molecule": "CC(N)CS(C)(=O)=O", "product": "C[CH]N + [CH2]S(C)(=O)=O", "bond_dissociation_enthalpy_kj_per_mol": 364}
{"substituent": "carbamoyl", "molecule": "CC(CS(C)(=O)=O)C(N)=O", "product": "C[CH]C(N)=O + [CH2]S(C)(=O)=O", "bond_dissociation_enthalpy_kj_per_mol": 367}
{"substituent": "nitro", "molecule": "CC(CS(C)(=O)=O)[N+](=O)[O-]", "product": "C[CH][N+](=O)[O-] + [CH2]S(C)(=O)=O", "bond_dissociation_enthalpy_kj_per_mol": 367}
{"substituent": "hydroxy", "molecule": "CC(O)CS(C)(=O)=O", "product": "C[CH]O + [CH2]S(C)(=O)=O", "bond_dissociation_enthalpy_kj_per_mol": 383}
{"substituent": "benzyl", "molecule": "CC(Cc1ccccc1)CS(C)(=O)=O", "product": "C[CH]Cc1ccccc1 + [CH2]S(C)(=O)=O", "bond_dissociation_enthalpy_kj_per_mol": 387}
{"substituent": "aminomethyl", "molecule": "CC(CN)CS(C)(=O)=O", "product": "C[CH]CN + [CH2]S(C)(=O)=O", "bond_dissociation_enthalpy_kj_per_mol": 391}
{"substituent": "hydroxymethyl", "molecule": "CC(CO)CS(C)(=O)=O", "product": "C[CH]CO + [CH2]S(C)(=O)=O", "bond_dissociation_enthalpy_kj_per_mol": 394}

{"substituent": "isopropenyl", "molecule": "C=C(C)C(Br)CCC", "product": "C=C(C)C(Br)C[CH]C + [H]", "bond_dissociation_enthalpy_kj_per_mol": 413}
{"substituent": "2-furyl", "molecule": "CCCC(Br)c1ccco1", "product": "C[CH]CC(Br)c1ccco1 + [H]", "bond_dissociation_enthalpy_kj_per_mol": 414}
{"substituent": "4-cyanophenyl", "molecule": "CCCC(Br)c1ccc(C#N)cc1", "product": "C[CH]CC(Br)c1ccc(C#N)cc1 + [H]", "bond_dissociation_enthalpy_kj_per_mol": 414}
{"substituent": "ethyl", "molecule": "CCCC(Br)CC", "product": "C[CH]CC(Br)CC + [H]", "bond_dissociation_enthalpy_kj_per_mol": 414}
{"substituent": "benzyl", "molecule": "CCCC(Br)Cc1ccccc1", "product": "C[CH]CC(Br)Cc1ccccc1 + [H]", "bond_dissociation_enthalpy_kj_per_mol": 414}
{"substituent": "H", "molecule": "CCCCBr", "product": "C[CH]CCBr + [H]", "bond_dissociation_enthalpy_kj_per_mol": 414}
{"substituent": "hydroxymethyl", "molecule": "CCCC(Br)CO", "product": "C[CH]CC(Br)CO + [H]", "bond_dissociation_enthalpy_kj_per_mol": 415}
{"substituent": "acetoxy", "molecule": "CCCC(Br)OC(C)=O", "product": "C[CH]CC(Br)OC(C)=O + [H]", "bond_dissociation_enthalpy_kj_per_mol": 415}

{"substituent": "acetyl", "molecule": "CC(=O)Cc1cccc(OO)c1", "product": "[CH2]C(C)=O + OOc1c[c]ccc1", "bond_dissociation_enthalpy_kj_per_mol": 406}
{"substituent": "carboxy", "molecule": "O=C(O)Cc1cccc(OO)c1", "product": "[CH2]C(=O)O + OOc1c[c]ccc1", "bond_dissociation_enthalpy_kj_per_mol": 411}
{"substituent": "methoxycarbonyl", "molecule": "COC(=O)Cc1cccc(OO)c1", "product": "[CH2]C(=O)OC + OOc1c[c]ccc1", "bond_dissociation_enthalpy_kj_per_mol": 412}
{"substituent": "methoxy", "molecule": "COCc1cccc(OO)c1", "product": "[CH2]OC + OOc1c[c]ccc1", "bond_dissociation_enthalpy_kj_per_mol": 414}
{"substituent": "cyclopropyl", "molecule": "OOc1cccc(CC2CC2)c1", "product": "OOc1c[c]ccc1 + [CH2]C1CC1", "bond_dissociation_enthalpy_kj_per_mol": 418}
{"substituent": "bromo", "molecule": "OOc1cccc(CBr)c1", "product": "OOc1c[c]ccc1 + [CH2]Br", "bond_dissociation_enthalpy_kj_per_mol": 429}
{"substituent": "H", "molecule": "Cc1cccc(OO)c1", "product": "[CH3] + OOc1c[c]ccc1", "bond_dissociation_enthalpy_kj_per_mol": 432}
{"substituent": "methylsulfonyl", "molecule": "CS(=O)(=O)Cc1cccc(OO)c1", "product": "[CH2]S(C)(=O)=O + OOc1c[c]ccc1", "bond_dissociation_enthalpy_kj_per_mol": 448}